## Conformers (calculated, gas phase, atoms numbered as in the SMILES, hydrogens last, from a machine-learned potential, ±0.004 eV)

### OCC[C@@]1(NCCCl)CCCS[C@H](C(F)F)N1

conformer: shape | energy above the lowest (eV)
1: H18-O1-C2-C3 65°; O1-C2-C3-C4 169°; C2-C3-C4-N5 -55°; C3-C4-N5-C6 -60°; C4-N5-C6-C7 -174° | 0.000
2: H18-O1-C2-C3 180°; O1-C2-C3-C4 -55°; C2-C3-C4-N5 83°; C3-C4-N5-C6 -164°; C4-N5-C6-C7 175°; hydrogen bond N5-H···O1 2.09 Å | 0.059
3: H18-O1-C2-C3 -46°; O1-C2-C3-C4 65°; C2-C3-C4-N5 -65°; C3-C4-N5-C6 -176°; C4-N5-C6-C7 -109°; hydrogen bond O1-H···N5 2.04 Å | 0.068
4: H18-O1-C2-C3 41°; O1-C2-C3-C4 -64°; C2-C3-C4-N5 -176°; C3-C4-N5-C6 62°; C4-N5-C6-C7 174°; hydrogen bond O1-H···N17 2.01 Å | 0.072
5: H18-O1-C2-C3 -177°; O1-C2-C3-C4 176°; C2-C3-C4-N5 -65°; C3-C4-N5-C6 -179°; C4-N5-C6-C7 164° | 0.106

### OCCC1(NO)CCCC1

1: H11-O1-C2-C3 59°; O1-C2-C3-C4 -66°; C2-C3-C4-N5 55°; C3-C4-N5-O6 68°; C4-N5-O6-H17 -102° | 0.000
2: H11-O1-C2-C3 -49°; O1-C2-C3-C4 69°; C2-C3-C4-N5 -63°; C3-C4-N5-O6 -177°; C4-N5-O6-H17 -125° | 0.039
3: H11-O1-C2-C3 -74°; O1-C2-C3-C4 79°; C2-C3-C4-N5 -62°; C3-C4-N5-O6 68°; C4-N5-O6-H17 126°; hydrogen bond O1-H···O6 1.87 Å | 0.088
4: H11-O1-C2-C3 175°; O1-C2-C3-C4 56°; C2-C3-C4-N5 41°; C3-C4-N5-O6 50°; C4-N5-O6-H17 124° | 0.118
5: H11-O1-C2-C3 -176°; O1-C2-C3-C4 -74°; C2-C3-C4-N5 54°; C3-C4-N5-O6 52°; C4-N5-O6-H17 -74°; hydrogen bond O6-H···O1 2.01 Å | 0.151

### OCC[C@@]1(NO)CO[C@H](C(F)F)O1

1: H14-O1-C2-C3 68°; O1-C2-C3-C4 -68°; C2-C3-C4-N5 53°; C3-C4-N5-O6 67°; C4-N5-O6-H20 -102° | 0.000
2: H14-O1-C2-C3 -47°; O1-C2-C3-C4 72°; C2-C3-C4-N5 -62°; C3-C4-N5-O6 -70°; C4-N5-O6-H20 -53° | 0.045
3: H14-O1-C2-C3 174°; O1-C2-C3-C4 -63°; C2-C3-C4-N5 -56°; C3-C4-N5-O6 -67°; C4-N5-O6-H20 -47°; hydrogen bond O6-H···O13 2.18 Å | 0.059
4: H14-O1-C2-C3 172°; O1-C2-C3-C4 -67°; C2-C3-C4-N5 75°; C3-C4-N5-O6 -172°; C4-N5-O6-H20 -124°; hydrogen bond N5-H···O1 2.09 Å | 0.064
5: H14-O1-C2-C3 -55°; O1-C2-C3-C4 73°; C2-C3-C4-N5 61°; C3-C4-N5-O6 73°; C4-N5-O6-H20 -126°; hydrogen bond O1-H···O13 2.09 Å | 0.089

### OCC[C@@]1(Nc2ccc3nsnc3c2)CCNCN[C@@H]1/C=N\O

1: H24-O1-C2-C3 176°; O1-C2-C3-C4 177°; C2-C3-C4-N5 24°; C3-C4-N5-C6 74°; C4-N5-C6-C7 160°; hydrogen bond N5-H···N19 2.18 Å | 0.000
2: H24-O1-C2-C3 -180°; O1-C2-C3-C4 62°; C2-C3-C4-N5 150°; C3-C4-N5-C6 66°; C4-N5-C6-C7 160°; hydrogen bond N5-H···N19 2.09 Å | 0.031
3: H24-O1-C2-C3 -68°; O1-C2-C3-C4 175°; C2-C3-C4-N5 26°; C3-C4-N5-C6 73°; C4-N5-C6-C7 161°; hydrogen bond N5-H···N19 2.06 Å | 0.052
4: H24-O1-C2-C3 -68°; O1-C2-C3-C4 52°; C2-C3-C4-N5 16°; C3-C4-N5-C6 78°; C4-N5-C6-C7 154°; hydrogen bond N5-H···N19 1.98 Å | 0.102
5: H24-O1-C2-C3 -64°; O1-C2-C3-C4 176°; C2-C3-C4-N5 40°; C3-C4-N5-C6 59°; C4-N5-C6-C7 -178°; hydrogen bond N5-H···O23 2.00 Å | 0.147

### OCC[C@@]1(Nc2ccc3nsnc3c2)CCNCN[C@H]1/C=N/O

1: H24-O1-C2-C3 173°; O1-C2-C3-C4 176°; C2-C3-C4-N5 37°; C3-C4-N5-C6 70°; C4-N5-C6-C7 156°; hydrogen bond N5-H···N19 2.10 Å | 0.000
2: H24-O1-C2-C3 69°; O1-C2-C3-C4 77°; C2-C3-C4-N5 -50°; C3-C4-N5-C6 172°; C4-N5-C6-C7 -171°; hydrogen bond N5-H···O1 1.94 Å; hydrogen bond N19-H···N22 2.15 Å | 0.016
3: H24-O1-C2-C3 -73°; O1-C2-C3-C4 50°; C2-C3-C4-N5 24°; C3-C4-N5-C6 83°; C4-N5-C6-C7 -42°; hydrogen bond N5-H···N19 2.05 Å | 0.038
4: H24-O1-C2-C3 71°; O1-C2-C3-C4 175°; C2-C3-C4-N5 36°; C3-C4-N5-C6 67°; C4-N5-C6-C7 160°; hydrogen bond N5-H···N19 2.09 Å | 0.050

### OCC[C@@]1(Nc2ccc3nsnc3c2)CCNCN[C@H]1/C=N\O

1: H24-O1-C2-C3 -180°; O1-C2-C3-C4 81°; C2-C3-C4-N5 55°; C3-C4-N5-C6 69°; C4-N5-C6-C7 171°; hydrogen bond N5-H···N19 2.17 Å; hydrogen bond N19-H···O23 2.24 Å | 0.000
2: H24-O1-C2-C3 65°; O1-C2-C3-C4 76°; C2-C3-C4-N5 -47°; C3-C4-N5-C6 180°; C4-N5-C6-C7 -176°; hydrogen bond N5-H···O1 1.95 Å; hydrogen bond N19-H···O23 2.03 Å | 0.103
3: H24-O1-C2-C3 63°; O1-C2-C3-C4 -173°; C2-C3-C4-N5 -160°; C3-C4-N5-C6 73°; C4-N5-C6-C7 169°; hydrogen bond N5-H···N19 2.18 Å | 0.147
4: H24-O1-C2-C3 -178°; O1-C2-C3-C4 -175°; C2-C3-C4-N5 -55°; C3-C4-N5-C6 -174°; C4-N5-C6-C7 163° | 0.172
5: H24-O1-C2-C3 -31°; O1-C2-C3-C4 89°; C2-C3-C4-N5 66°; C3-C4-N5-C6 22°; C4-N5-C6-C7 51°; hydrogen bond O1-H···N19 1.91 Å; hydrogen bond N5-H···O23 2.17 Å | 0.210